Calculated positions (Å), relaxed molecules. Atoms in no particular order

C1: at (1.84, -2.12, -1.72)
H2: at (3.71, -1.82, -0.72)
H3: at (3.47, 2.16, 0.49)
C4: at (0.14, -0.43, -1.34)
C5: at (2.33, -0.22, -0.29)
H6: at (-3.56, 1.82, 2.44)
H7: at (-1.46, -0.03, 2.85)
H8: at (2.15, -3.04, -2.19)
H9: at (-0.40, -0.57, 1.56)
C10: at (0.56, -1.62, -1.95)
C11: at (-1.22, 0.06, -1.61)
C12: at (-2.02, 0.78, -0.80)
C13: at (-3.50, 1.58, 1.38)
H14: at (-3.93, 2.41, 0.82)
H15: at (4.87, 0.19, 0.62)
C16: at (1.04, 0.26, -0.53)
C17: at (2.71, -1.43, -0.89)
H18: at (-2.98, 1.08, -1.21)
Si19: at (3.50, 0.72, 0.81)
H20: at (0.73, 1.20, -0.10)
H21: at (-4.09, 0.68, 1.18)
P22: at (-1.74, 1.36, 0.90)
H23: at (-2.12, -0.99, 1.50)
H24: at (-0.12, -2.15, -2.60)
C25: at (-1.40, -0.22, 1.78)
H26: at (3.13, 0.56, 2.24)
H27: at (-1.62, -0.21, -2.59)

Bonds of each atom but hydrogen, with their lengths:
C1: H8 1.08, C10 1.39, C17 1.39
C4: C10 1.40, C11 1.47, C16 1.39
C5: C16 1.40, C17 1.40, Si19 1.86
C10: C1 1.39, C4 1.40, H24 1.08
C11: C4 1.47, C12 1.35, H27 1.09
C12: C11 1.35, H18 1.09, P22 1.82
C13: H6 1.09, H14 1.09, H21 1.09, P22 1.84
C16: C4 1.39, C5 1.40, H20 1.08
C17: C1 1.39, H2 1.09, C5 1.40
Si19: H3 1.48, C5 1.86, H15 1.48, H26 1.49
P22: C12 1.82, C13 1.84, C25 1.84
C25: H7 1.09, H9 1.08, P22 1.84, H23 1.09

Double bond: C11=C12
Aromatic bonds: C1:C10, C1:C17, C4:C10, C4:C16, C5:C16, C5:C17

SMILES: CP(C)/C=C\c1cccc([SiH3])c1

Atoms in the order of the SMILES: C25, P22, C13, C12, C11, C4, C10, C1, C17, C5, Si19, C16


C1: at (1.35, 4.08, 0.92)
C2: at (-0.28, -0.69, 1.83)
C3: at (-0.06, -3.08, -2.60)
H4: at (0.21, 4.25, 2.73)
H5: at (0.29, -3.88, -1.94)
C6: at (1.24, 1.98, -0.22)
C7: at (-0.76, -1.99, 1.74)
C8: at (0.50, 3.60, 1.91)
H9: at (-0.39, 0.12, -1.45)
H10: at (0.01, -0.28, 2.79)
H11: at (-0.87, -2.58, 2.64)
C12: at (0.02, 2.30, 1.82)
H13: at (2.40, 3.66, -0.90)
C14: at (-1.10, -2.53, 0.51)
C15: at (-1.27, -2.38, -2.00)
H16: at (1.56, 1.34, -1.04)
C17: at (0.38, 1.47, 0.76)
C18: at (-0.13, 0.08, 0.68)
H19: at (0.76, -2.38, -2.74)
H20: at (-0.30, -3.53, -3.57)
C21: at (-0.96, -1.78, -0.66)
H22: at (-2.09, -3.09, -1.89)
H23: at (-1.61, -1.59, -2.68)
C24: at (-0.47, -0.48, -0.56)
C25: at (1.73, 3.28, -0.14)
Cl26: at (1.95, 5.70, 1.02)
H27: at (-0.66, 1.94, 2.58)
H28: at (-1.48, -3.54, 0.45)

Bonds of each atom but hydrogen, with their lengths:
C1: C8 1.39, C25 1.38, Cl26 1.73
C2: C7 1.39, H10 1.08, C18 1.39
C3: H5 1.09, C15 1.52, H19 1.09, H20 1.10
C6: H16 1.09, C17 1.40, C25 1.39
C7: C2 1.39, H11 1.08, C14 1.39
C8: C1 1.39, H4 1.09, C12 1.39
C12: C8 1.39, C17 1.39, H27 1.08
C14: C7 1.39, C21 1.40, H28 1.08
C15: C3 1.52, C21 1.50, H22 1.09, H23 1.10
C17: C6 1.40, C12 1.39, C18 1.48
C18: C2 1.39, C17 1.48, C24 1.40
C21: C14 1.40, C15 1.50, C24 1.39
C24: H9 1.08, C18 1.40, C21 1.39
C25: C1 1.38, C6 1.39, H13 1.08
Cl26: C1 1.73

Aromatic bonds: C1:C8, C1:C25, C2:C7, C2:C18, C6:C17, C6:C25, C7:C14, C8:C12, C12:C17, C14:C21, C18:C24, C21:C24

SMILES: CCc1cccc(-c2ccc(Cl)cc2)c1

Atoms in the order of the SMILES: C3, C15, C21, C14, C7, C2, C18, C17, C6, C25, C1, Cl26, C8, C12, C24


O1: at (-2.13, -1.52, -0.90)
C2: at (-0.41, 2.33, -1.06)
H3: at (1.74, -0.83, -0.50)
H4: at (-1.06, -1.71, 3.31)
C5: at (-1.01, 1.12, -0.75)
H6: at (-2.29, -0.85, 1.43)
C7: at (0.66, -2.44, 2.21)
H8: at (-0.22, -2.15, -0.37)
C9: at (-0.24, -0.02, -0.54)
C10: at (-0.91, -1.33, -0.18)
H11: at (2.83, 1.32, -1.07)
H12: at (-2.09, 1.06, -0.67)
H13: at (-1.92, -1.56, -1.83)
C14: at (-0.64, -1.78, 2.31)
C15: at (-1.32, -1.31, 1.26)
C16: at (1.15, 0.05, -0.66)
N17: at (2.11, 4.65, -1.78)
O18: at (1.39, -2.53, 1.28)
C19: at (1.61, 3.64, -1.51)
H20: at (-1.00, 3.22, -1.23)
C21: at (1.76, 1.26, -0.98)
C22: at (0.98, 2.40, -1.18)
F23: at (1.01, -2.98, 3.40)

Bonds of each atom but hydrogen, with their lengths:
O1: C10 1.43, H13 0.95
C2: C5 1.39, H20 1.08, C22 1.40
C5: C2 1.39, C9 1.39, H12 1.08
C7: C14 1.46, O18 1.19, F23 1.35
C9: C5 1.39, C10 1.51, C16 1.40
C10: O1 1.43, H8 1.09, C9 1.51, C15 1.50
C14: H4 1.09, C7 1.46, C15 1.34
C15: H6 1.09, C10 1.50, C14 1.34
C16: H3 1.07, C9 1.40, C21 1.39
N17: C19 1.16
O18: C7 1.19
C19: N17 1.16, C22 1.43
C21: H11 1.08, C16 1.39, C22 1.40
C22: C2 1.40, C19 1.43, C21 1.40
F23: C7 1.35

Double bonds: C7=O18, C14=C15
Triple bond: N17#C19
Aromatic bonds: C2:C5, C2:C22, C5:C9, C9:C16, C16:C21, C21:C22

SMILES: N#Cc1ccc([C@H](O)/C=C\C(=O)F)cc1

Atoms in the order of the SMILES: N17, C19, C22, C21, C16, C9, C10, O1, C15, C14, C7, O18, F23, C5, C2


C1: at (-1.47, -1.59, 1.41)
C2: at (-1.56, -2.28, 0.27)
C3: at (-0.81, -1.96, -1.00)
H4: at (-1.42, 1.05, -0.23)
H5: at (-2.03, -1.90, 2.28)
O6: at (0.58, 1.47, 1.59)
H7: at (-0.06, -2.73, -1.17)
H8: at (-1.22, 1.03, -2.00)
H9: at (2.57, 0.88, 1.19)
C10: at (-0.75, 0.77, -1.05)
H11: at (2.38, 2.53, 1.98)
C12: at (-0.16, -0.62, -0.98)
H13: at (0.63, 3.13, 0.30)
H14: at (-2.21, -3.15, 0.23)
H15: at (1.10, 1.84, -1.74)
C16: at (1.10, -0.18, -0.84)
H17: at (2.05, -0.69, -0.74)
C18: at (0.94, 2.09, 0.36)
H19: at (-1.51, -2.01, -1.84)
C20: at (0.72, 1.28, -0.88)
C21: at (1.96, 1.75, 1.35)
H22: at (-0.83, -0.72, 1.51)

Bonds of each atom but hydrogen, with their lengths:
C1: C2 1.34, H5 1.08, H22 1.08
C2: C1 1.34, C3 1.51, H14 1.09
C3: C2 1.51, H7 1.09, C12 1.49, H19 1.09
O6: C18 1.42, C21 1.43
C10: H4 1.10, H8 1.09, C12 1.51, C20 1.57
C12: C3 1.49, C10 1.51, C16 1.34
C16: C12 1.34, H17 1.08, C20 1.51
C18: O6 1.42, H13 1.09, C20 1.50, C21 1.46
C20: C10 1.57, H15 1.09, C16 1.51, C18 1.50
C21: O6 1.43, H9 1.07, H11 1.09, C18 1.46

Double bonds: C1=C2, C12=C16

SMILES: C=CCC1=C[C@H]([C@@H]2CO2)C1

Atoms in the order of the SMILES: C1, C2, C3, C12, C16, C20, C18, C21, O6, C10


C1: at (-0.84, -0.16, 1.46)
H2: at (-1.02, 1.58, -2.13)
H3: at (-1.34, -0.17, 2.43)
C4: at (-1.49, -0.46, 0.34)
O5: at (1.01, 0.18, 2.87)
C6: at (2.35, 0.25, 3.11)
C7: at (-1.36, -0.43, -3.15)
N8: at (0.89, 2.67, 0.51)
H9: at (0.16, -0.29, -1.02)
C10: at (3.33, 0.45, 2.24)
C11: at (-1.32, -1.51, -2.05)
H12: at (2.53, 0.13, 4.17)
H13: at (-2.14, -0.50, -3.90)
H14: at (3.18, 0.61, 1.18)
C15: at (0.78, 1.62, 0.98)
H16: at (-0.64, -2.35, -2.17)
H17: at (-2.32, -1.89, -1.82)
H18: at (-2.58, 0.80, -1.80)
H19: at (4.34, 0.47, 2.61)
C20: at (0.61, 0.25, 1.52)
H21: at (1.23, -0.42, 0.92)
C22: at (-1.52, 0.62, -2.03)
H23: at (-0.40, -0.33, -3.64)
C24: at (-0.92, -0.41, -1.04)
H25: at (-2.53, -0.73, 0.41)

Bonds of each atom but hydrogen, with their lengths:
C1: H3 1.09, C4 1.33, C20 1.51
C4: C1 1.33, C24 1.49, H25 1.08
O5: C6 1.36, C20 1.41
C6: O5 1.36, C10 1.33, H12 1.08
C7: C11 1.54, H13 1.08, C22 1.54, H23 1.08
N8: C15 1.16
C10: C6 1.33, H14 1.08, H19 1.08
C11: C7 1.54, H16 1.09, H17 1.09, C24 1.55
C15: N8 1.16, C20 1.48
C20: C1 1.51, O5 1.41, C15 1.48, H21 1.09
C22: H2 1.09, C7 1.54, H18 1.10, C24 1.55
C24: C4 1.49, H9 1.09, C11 1.55, C22 1.55

Double bonds: C1=C4, C6=C10
Triple bond: N8#C15

SMILES: C=CO[C@H](C#N)/C=C\C1CCC1

Atoms in the order of the SMILES: C10, C6, O5, C20, C15, N8, C1, C4, C24, C22, C7, C11


H1: at (-1.26, -3.54, 1.01)
H2: at (-1.62, 2.76, 1.99)
H3: at (-2.80, -0.20, -1.31)
C4: at (-0.63, 2.39, 1.75)
C5: at (1.04, -1.73, -3.10)
O6: at (-2.06, -4.07, -1.32)
C7: at (-1.69, 1.03, 0.01)
H8: at (-2.09, -1.80, -2.54)
H9: at (-2.60, 1.56, 0.24)
O10: at (2.67, 3.63, 3.81)
H11: at (2.90, 1.09, 0.91)
N12: at (-1.12, -2.82, 0.32)
C13: at (-1.50, -3.06, -0.95)
H14: at (-0.62, -1.98, 0.57)
C15: at (0.45, 2.84, 2.48)
H16: at (0.95, 0.29, -0.39)
H17: at (-0.24, -3.40, -3.28)
C18: at (-0.49, 1.45, 0.71)
C19: at (1.71, 2.35, 2.16)
O20: at (-0.80, -0.74, -1.32)
N21: at (2.87, 2.82, 2.92)
H22: at (1.20, -0.75, -2.67)
C23: at (-1.18, -1.95, -1.95)
H24: at (1.79, -2.13, -3.75)
O25: at (3.97, 2.38, 2.61)
C26: at (-1.83, 0.03, -0.88)
C27: at (-0.07, -2.42, -2.85)
C28: at (1.90, 1.43, 1.13)
C29: at (0.80, 0.99, 0.41)
H30: at (0.34, 3.55, 3.28)

Bonds of each atom but hydrogen, with their lengths:
C4: H2 1.08, C15 1.38, C18 1.41
C5: H22 1.08, H24 1.07, C27 1.33
O6: C13 1.21
C7: H9 1.08, C18 1.45, C26 1.35
O10: N21 1.22
N12: H1 1.01, C13 1.35, H14 1.01
C13: O6 1.21, N12 1.35, C23 1.53
C15: C4 1.38, C19 1.39, H30 1.08
C18: C4 1.41, C7 1.45, C29 1.40
C19: C15 1.39, N21 1.46, C28 1.39
O20: C23 1.42, C26 1.36
N21: O10 1.22, C19 1.46, O25 1.22
C23: H8 1.09, C13 1.53, O20 1.42, C27 1.50
O25: N21 1.22
C26: H3 1.09, C7 1.35, O20 1.36
C27: C5 1.33, H17 1.08, C23 1.50
C28: H11 1.08, C19 1.39, C29 1.39
C29: H16 1.07, C18 1.40, C28 1.39

Double bonds: C5=C27, O6=C13, C7=C26, O10=N21
Aromatic bonds: C4:C15, C4:C18, C15:C19, C18:C29, C19:C28, C28:C29

SMILES: C=C[C@H](O/C=C\c1ccc([N+](=O)[O-])cc1)C(N)=O

Atoms in the order of the SMILES: C5, C27, C23, O20, C26, C7, C18, C29, C28, C19, N21, O10, O25, C15, C4, C13, N12, O6